Computed enthalpies of homolysis (gas phase, 298.15 K, ±0.7 kcal/mol)

Nc1ccc2ccc(Cc3ccccc3)cc2n1:

| bond | radicals formed | enthalpy of homolysis (kcal/mol) |
| --- | --- | --- |
| C-H | Nc1ccc2ccc(Cc3ccccc3)[c]c2n1 + [H] (hydrogen atom) | 114.7 |
| C-H | Nc1ccc2c[c]c(Cc3ccccc3)cc2n1 + [H] (hydrogen atom) | 113.5 |
| C-H | Nc1ccc2ccc(Cc3cc[c]cc3)cc2n1 + [H] (hydrogen atom) | 112.8 |
| C-H | Nc1[c]cc2ccc(Cc3ccccc3)cc2n1 + [H] (hydrogen atom) | 112.7 |
| C-H | Nc1ccc2ccc(Cc3[c]cccc3)cc2n1 + [H] (hydrogen atom) | 112.5 |
| C-H | Nc1ccc2[c]cc(Cc3ccccc3)cc2n1 + [H] (hydrogen atom) | 112.5 |
| C-H | Nc1c[c]c2ccc(Cc3ccccc3)cc2n1 + [H] (hydrogen atom) | 112.5 |
| C-H | Nc1ccc2ccc(Cc3c[c]ccc3)cc2n1 + [H] (hydrogen atom) | 112.4 |
| C-N | [NH2] (amino radical) + [c]1ccc2ccc(Cc3ccccc3)cc2n1 | 104.9 |
| N-H | [NH]c1ccc2ccc(Cc3ccccc3)cc2n1 + [H] (hydrogen atom) | 95.4 |
| C-C | Nc1ccc2cc[c]cc2n1 + [CH2]c1ccccc1 (benzyl radical) | 91.0 |
| C-C | [CH2]c1ccc2ccc(N)nc2c1 + [c]1ccccc1 (phenyl radical) | 90.3 |
| C-H | Nc1ccc2ccc([CH]c3ccccc3)cc2n1 + [H] (hydrogen atom) | 83.1 |

Nc1ccc2ccc(Cc3ccccc3)nc2c1:

| bond | radicals formed | enthalpy of homolysis (kcal/mol) |
| --- | --- | --- |
| C-H | Nc1[c]c2nc(Cc3ccccc3)ccc2cc1 + [H] (hydrogen atom) | 115.6 |
| C-H | Nc1[c]cc2ccc(Cc3ccccc3)nc2c1 + [H] (hydrogen atom) | 113.3 |
| C-H | Nc1ccc2c[c]c(Cc3ccccc3)nc2c1 + [H] (hydrogen atom) | 113.3 |
| C-H | Nc1ccc2ccc(Cc3cc[c]cc3)nc2c1 + [H] (hydrogen atom) | 112.8 |
| C-H | Nc1c[c]c2ccc(Cc3ccccc3)nc2c1 + [H] (hydrogen atom) | 112.7 |
| C-H | Nc1ccc2ccc(Cc3[c]cccc3)nc2c1 + [H] (hydrogen atom) | 112.4 |
| C-H | Nc1ccc2ccc(Cc3c[c]ccc3)nc2c1 + [H] (hydrogen atom) | 112.4 |
| C-H | Nc1ccc2[c]cc(Cc3ccccc3)nc2c1 + [H] (hydrogen atom) | 112.1 |
| C-N | [NH2] (amino radical) + [c]1ccc2ccc(Cc3ccccc3)nc2c1 | 104.9 |
| C-C | [CH2]c1ccc2ccc(N)cc2n1 + [c]1ccccc1 (phenyl radical) | 92.0 |
| N-H | [NH]c1ccc2ccc(Cc3ccccc3)nc2c1 + [H] (hydrogen atom) | 90.8 |
| C-C | Nc1ccc2cc[c]nc2c1 + [CH2]c1ccccc1 (benzyl radical) | 86.5 |
| C-H | Nc1ccc2ccc([CH]c3ccccc3)nc2c1 + [H] (hydrogen atom) | 81.7 |